# Calculated geometry and vibrations (gas phase, Å, at the energy minimum)

## C=C(O)/C=C/c1cccs1, C8H8OS

Harmonic vibrations (cm^-1): 43, 92, 96, 157, 215, 305, 327, 379, 477, 486, 528, 570, 627, 643, 706, 707, 715, 769, 804, 831, 869, 872, 915, 922, 978, 988, 1063, 1099, 1204, 1231, 1243, 1296, 1327, 1385, 1411, 1453, 1477, 1560, 1654, 1698, 3162, 3172, 3184, 3210, 3227, 3255, 3264, 3841
Zero-point energy: 361 kJ/mol
Entropy at 298.15 K (vibrations below 60 cm^-1 counted as 60): 406.5 J/(mol K)
Rotational constants (GHz): 3.478, 0.537, 0.465

18
C8H8OS
C 0.3311 -0.0723 2.5520
O -0.6376 -0.9892 2.8423
C -0.3380 -0.3306 0.1949
C 1.1118 0.4983 3.4816
H 1.1971 0.9572 0.8707
H 0.7138 1.2748 -4.3394
H 1.0150 0.2602 4.5313
H 1.8602 1.2149 3.1855
C 0.4381 0.2319 1.1367
C 0.2769 0.7596 -3.5010
C -0.2662 -0.0576 -1.2247
H -1.8133 -1.3507 -1.9836
S 0.8549 1.0583 -1.9163
H -1.2363 -0.4832 -4.4054
C -0.7355 -0.1565 -3.5077
H -1.0867 -1.0518 0.4972
C -1.0457 -0.6241 -2.2042
H -0.6395 -1.1392 3.7901

## C=C(O)/C=C\c1cccs1, C8H8OS

Harmonic vibrations (cm^-1): 39, 65, 121, 200, 234, 303, 365, 398, 459, 490, 553, 579, 638, 679, 717, 724, 756, 778, 786, 841, 860, 870, 898, 924, 981, 993, 1058, 1094, 1140, 1215, 1268, 1283, 1380, 1392, 1423, 1456, 1481, 1560, 1644, 1698, 3157, 3178, 3185, 3213, 3229, 3255, 3279, 3774
Zero-point energy: 363 kJ/mol
Entropy at 298.15 K (vibrations below 60 cm^-1 counted as 60): 402.2 J/(mol K)
Rotational constants (GHz): 2.790, 0.680, 0.597

18
C8H8OS
H 0.5148 0.8162 0.7822
C 1.5377 0.8715 -2.2222
C 2.4549 -0.1392 -2.2663
C -0.4813 -1.4197 -0.0301
H -1.9175 -1.6156 1.4494
S 1.9577 -1.4852 -1.3360
C 0.4943 -0.7062 -0.8560
C -1.1767 -0.9516 1.0239
C -1.0661 0.3175 1.7380
H -0.6768 -2.4432 -0.3265
O -0.0246 1.1595 1.5012
C -1.9663 0.6513 2.6754
H -1.8826 1.5827 3.2131
H 1.6555 1.8074 -2.7451
H 3.3966 -0.1597 -2.7879
H -0.4475 1.1866 -1.2883
H -2.7819 -0.0164 2.8983
C 0.4097 0.5441 -1.4232

## C=C(S)/C=C/CF, C5H7FS

Harmonic vibrations (cm^-1): 69, 139, 158, 208, 216, 264, 370, 465, 501, 603, 691, 709, 820, 911, 934, 949, 990, 1006, 1045, 1130, 1260, 1275, 1279, 1322, 1423, 1434, 1508, 1632, 1710, 2690, 3042, 3084, 3153, 3169, 3178, 3252
Zero-point energy: 279 kJ/mol
Entropy at 298.15 K (vibrations below 60 cm^-1 counted as 60): 372.0 J/(mol K)
Rotational constants (GHz): 4.611, 1.014, 0.839

14
C5H7FS
S 0.7490 -0.5390 2.4184
C 2.1410 -1.4492 0.3163
H 2.3160 -1.6522 -0.7313
F -1.3037 0.9382 -2.3475
H -1.3397 0.5627 0.9769
H -2.8250 0.5648 -1.0982
H 2.8220 -1.8680 1.0414
C -1.8568 1.0684 -1.0874
H 0.5179 -0.1964 -1.3307
C -0.9718 0.4871 -0.0396
C 0.1894 -0.1181 -0.3016
H 0.4983 0.7761 2.4030
H -2.0247 2.1316 -0.9083
C 1.0882 -0.7061 0.6887

## C=C(S)/C=C\CF, C5H7FS

Harmonic vibrations (cm^-1): 57, 80, 176, 209, 234, 339, 376, 401, 540, 590, 705, 774, 801, 926, 936, 958, 983, 1005, 1032, 1114, 1194, 1249, 1288, 1398, 1430, 1457, 1520, 1648, 1681, 2702, 3076, 3132, 3153, 3159, 3183, 3253
Zero-point energy: 280 kJ/mol
Entropy at 298.15 K (vibrations below 60 cm^-1 counted as 60): 373.4 J/(mol K)
Rotational constants (GHz): 4.998, 1.082, 0.959

14
C5H7FS
C 0.8304 -1.4059 0.7681
H -2.7773 0.2844 -0.0108
H -0.2046 0.9580 -2.8176
C 0.6229 0.8870 -0.2263
C -0.8024 0.7817 -0.5628
H -1.4804 0.1082 1.3093
H 2.3910 0.1424 0.5885
F 0.4108 -1.3861 2.1019
C -1.7426 0.3576 0.2912
H 1.6050 -2.1666 0.6961
C 1.3511 -0.0657 0.3724
S -1.2850 1.3866 -2.1553
H -0.0280 -1.6917 0.1647
H 1.1092 1.8102 -0.5194

## C=C(S)/C=C\CN, C5H9NS

Harmonic vibrations (cm^-1): 40, 102, 159, 198, 218, 261, 313, 378, 396, 552, 578, 683, 769, 795, 856, 896, 902, 955, 957, 1005, 1066, 1114, 1176, 1189, 1241, 1325, 1389, 1429, 1456, 1508, 1651, 1660, 1686, 2705, 3018, 3056, 3152, 3153, 3172, 3248, 3504, 3592
Zero-point energy: 344 kJ/mol
Entropy at 298.15 K (vibrations below 60 cm^-1 counted as 60): 382.4 J/(mol K)
Rotational constants (GHz): 4.397, 1.007, 0.955

16
C5H9NS
C 1.6529 0.0856 1.4408
N -0.7634 0.5311 -2.4867
H -0.9494 -0.4596 -2.5741
C -0.7937 -0.0979 1.0604
H -1.6108 -0.2765 1.7494
H -2.0660 0.8635 -0.2815
S 0.5358 -2.2528 2.1564
H 2.5969 -0.3520 1.7317
H 1.6364 1.1264 1.1520
H -0.4576 -2.7413 1.4061
C -0.0936 0.7979 -1.2117
C -1.0511 0.5322 -0.0940
H 0.8257 0.2261 -1.0601
H 0.1821 1.8551 -1.2048
C 0.5154 -0.6193 1.4738
H -0.1594 0.7815 -3.2576

## C=C(S)/C=C\COC, C6H10OS

Harmonic vibrations (cm^-1): 35, 84, 104, 138, 210, 218, 237, 277, 348, 367, 456, 546, 570, 680, 770, 791, 901, 932, 958, 990, 1001, 1021, 1096, 1169, 1187, 1190, 1222, 1249, 1275, 1378, 1429, 1455, 1480, 1500, 1507, 1521, 1650, 1690, 2704, 2960, 2994, 3021, 3050, 3143, 3152, 3162, 3181, 3247
Zero-point energy: 384 kJ/mol
Entropy at 298.15 K (vibrations below 60 cm^-1 counted as 60): 409.9 J/(mol K)
Rotational constants (GHz): 3.855, 0.674, 0.655

18
C6H10OS
C -0.8604 0.0897 -0.3517
H -3.2822 -0.7833 -0.8015
C -2.4778 -1.2044 -1.4129
C 1.3726 1.2240 0.0106
C 1.8217 0.3841 1.1269
H -0.0186 1.7727 -1.4456
O -1.4350 -0.2745 -1.5894
C 0.2023 1.0988 -0.6270
H -2.1154 -2.1182 -0.9328
H -1.6366 0.5158 0.2999
H 3.5937 -0.2783 -0.2396
H -2.8659 -1.4472 -2.3975
S 3.5102 -0.1446 1.0886
H 2.0731 1.9768 -0.3296
H 1.4281 -0.5849 2.9648
H 0.0769 0.4939 2.2922
C 1.0634 0.0668 2.1840
H -0.4498 -0.7873 0.1606